Isomers (calculated, gas phase, 298.15 K, ±0.3 kcal/mol)

C16H25N2O2P

isomer: enthalpy above the lowest of these (kcal/mol)
CO[C@@H]1Cc2cc(C)c(P(C)C)cc2C[C@H]1CNC(N)=O: 0.0
CO[C@@H]1Cc2cc(C)c(P(C)C)cc2C[C@@H]1CNC(N)=O: 0.8

C9H16OS

CSCC(=O)/C=C/C(C)(C)C: 0.0
CSCC(=O)/C=C\C(C)(C)C: 5.4